Geometry and vibrations, calculated (isolated molecules, Å, at the energy minimum)

Clc1ccc(/C=C/C=C/C=C\C2CC2)cc1, C15H15Cl:

Vibrational wavenumbers, cm⁻¹: 19, 33, 42, 48, 83, 109, 131, 183, 211, 226, 236, 294, 313, 342, 368, 391, 414, 458, 505, 535, 549, 638, 643, 704, 719, 768, 776, 821, 829, 834, 850, 861, 869, 894, 912, 945, 963, 965, 979, 984, 1018, 1032, 1051, 1077, 1083, 1119, 1124, 1126, 1166, 1189, 1199, 1204, 1219, 1238, 1250, 1282, 1303, 1323, 1325, 1332, 1349, 1367, 1434, 1466, 1474, 1512, 1530, 1608, 1632, 1643, 1670, 1686, 3138, 3141, 3142, 3146, 3150, 3152, 3158, 3165, 3180, 3193, 3194, 3212, 3213, 3232, 3246
Zero-point energy: 664.7 kJ/mol
Entropy at 298.15 K (vibrations below 60 cm^-1 counted as 60): 530.0 J/(mol K)
Rotational constants (GHz): 1.639, 0.105, 0.100

31
Clc1ccc(/C=C/C=C/C=C\C2CC2)cc1
H -1.603 0.148 4.827
H -3.378 -3.076 3.954
C 2.501 1.864 -4.951
H -3.392 -1.635 5.068
C -0.559 0.224 1.551
C 2.111 0.675 -5.550
C 1.306 -0.234 -4.874
H 1.003 -1.149 -5.362
C 0.885 1.564 -1.574
H 0.258 -0.657 -3.071
H 3.122 2.562 -5.492
C 0.896 0.050 -3.581
C -1.657 -1.692 3.684
C -1.390 -0.256 3.843
Cl 2.622 0.323 -7.166
H 1.091 2.580 -1.254
C -0.908 0.583 2.907
H 2.383 3.061 -3.184
C -1.408 -2.604 4.864
C -2.812 -2.300 4.447
H -0.718 -0.799 1.232
H -1.460 -2.121 2.713
C -0.037 1.093 0.658
H 0.135 2.123 0.956
H -0.756 1.620 3.182
C 2.080 2.135 -3.655
C 0.322 0.720 -0.687
H 0.132 -0.311 -0.967
H -1.013 -3.586 4.657
C 1.281 1.236 -2.942
H -1.038 -2.143 5.767

C#C[C@@H]1C(=O)OC[C@@H]1c1ccncc1, C11H9NO2:

Vibrational wavenumbers, cm⁻¹: 34, 61, 68, 128, 160, 186, 242, 280, 338, 382, 390, 479, 496, 547, 557, 634, 660, 667, 675, 720, 755, 767, 788, 837, 878, 888, 960, 983, 993, 1007, 1010, 1055, 1080, 1095, 1097, 1118, 1168, 1206, 1228, 1244, 1247, 1267, 1288, 1335, 1359, 1396, 1404, 1450, 1527, 1534, 1610, 1649, 1866, 2190, 3027, 3063, 3097, 3140, 3173, 3176, 3192, 3197, 3462
Zero-point energy: 463.6 kJ/mol
Entropy at 298.15 K (vibrations below 60 cm^-1 counted as 60): 447.2 J/(mol K)
Rotational constants (GHz): 1.167, 0.566, 0.493

23
C#C[C@@H]1C(=O)OC[C@@H]1c1ccncc1
H 0.834 0.951 -2.989
C -0.162 2.170 2.193
C -1.248 1.749 -1.184
H 0.634 2.632 -0.863
H -2.044 -2.921 0.715
H 2.229 -0.633 1.139
H -0.268 2.311 3.239
N -0.262 -2.817 1.731
C 1.270 -1.116 1.004
H 1.579 -2.522 2.597
O -2.264 2.317 -0.938
C 0.763 0.482 -0.863
C -0.826 -1.350 -0.092
C 0.226 0.376 -2.291
H 1.845 0.595 -0.863
C 0.080 1.796 -0.424
O -1.095 0.940 -2.262
C 0.393 -0.685 0.015
H 0.137 -0.648 -2.641
C -0.061 2.011 1.004
C 0.904 -2.174 1.826
C -1.101 -2.396 0.782
H -1.562 -1.069 -0.833

C#C[C@@H]1C(=O)OC[C@H]1c1ccncc1, C11H9NO2:

Vibrational wavenumbers, cm⁻¹: 34, 50, 78, 126, 140, 194, 243, 269, 305, 384, 390, 453, 499, 542, 588, 606, 661, 665, 667, 679, 713, 758, 827, 862, 883, 890, 953, 981, 1006, 1010, 1038, 1075, 1083, 1093, 1110, 1126, 1171, 1201, 1231, 1244, 1256, 1272, 1307, 1342, 1362, 1382, 1417, 1451, 1529, 1534, 1612, 1649, 1865, 2189, 3031, 3061, 3072, 3143, 3172, 3175, 3188, 3195, 3462
Zero-point energy: 463.5 kJ/mol
Entropy at 298.15 K (vibrations below 60 cm^-1 counted as 60): 449.8 J/(mol K)
Rotational constants (GHz): 1.383, 0.442, 0.380

23
C#C[C@@H]1C(=O)OC[C@H]1c1ccncc1
H 0.811 -1.538 1.366
H 0.347 -1.636 -1.005
C 0.265 -0.172 -2.495
C 0.201 0.439 0.728
O -2.488 -1.630 -0.753
C 0.955 -0.471 1.467
C 1.914 0.005 2.350
C -1.933 -0.905 0.354
H 1.670 3.214 1.988
C 1.450 2.167 1.829
C -0.353 -0.890 -1.395
H -0.082 2.543 0.372
C 0.774 0.459 -3.385
N 2.172 1.302 2.543
O -1.844 -2.227 -2.813
H 1.222 1.000 -4.182
H -1.328 0.872 -0.683
H -2.738 -0.350 0.826
C -1.617 -1.660 -1.791
H -1.517 -1.617 1.067
C 0.466 1.790 0.922
H 2.506 -0.688 2.934
C -0.852 -0.006 -0.244

CO[C@@](O)([SiH3])Cc1cccs1, C7H12O2SSi:

Vibrational wavenumbers, cm⁻¹: 26, 64, 74, 98, 121, 174, 201, 207, 257, 268, 317, 384, 391, 446, 496, 552, 576, 608, 639, 646, 697, 714, 747, 766, 847, 870, 888, 915, 918, 957, 966, 996, 1025, 1066, 1095, 1100, 1168, 1173, 1184, 1224, 1245, 1301, 1315, 1388, 1400, 1472, 1475, 1479, 1503, 1517, 1570, 2253, 2263, 2273, 3014, 3058, 3096, 3112, 3150, 3204, 3225, 3253, 3710
Zero-point energy: 461.4 kJ/mol
Entropy at 298.15 K (vibrations below 60 cm^-1 counted as 60): 467.8 J/(mol K)
Rotational constants (GHz): 1.727, 0.512, 0.454

23
CO[C@@](O)([SiH3])Cc1cccs1
Si -1.945 1.080 1.922
H 0.290 -0.765 1.872
S 0.771 -1.766 -1.655
H -2.366 2.479 1.738
H 0.932 1.179 -0.093
H 2.724 -0.648 1.142
C -2.137 1.376 -1.247
H 4.259 -1.346 -0.885
H -2.492 1.075 -2.227
H -0.880 -1.603 0.848
C 2.353 -1.007 0.193
C -0.780 0.511 0.512
O -1.433 0.267 -0.718
C 1.014 -1.162 -0.063
C -0.114 -0.827 0.862
H -1.489 2.247 -1.341
H -1.207 0.950 3.192
C 3.181 -1.392 -0.896
H -3.129 0.198 1.945
H 2.815 -2.186 -2.913
O 0.180 1.538 0.397
H -2.997 1.634 -0.623
C 2.452 -1.834 -1.962

CO[C@@]1(B(O)O)CC[C@@H]2CCCC[C@@H]21, C10H19BO3:

Vibrational wavenumbers, cm⁻¹: 49, 82, 96, 111, 133, 155, 172, 218, 257, 289, 304, 320, 344, 358, 410, 458, 471, 486, 551, 584, 603, 616, 669, 692, 765, 783, 829, 836, 867, 880, 919, 941, 960, 985, 998, 1021, 1041, 1052, 1064, 1075, 1085, 1103, 1118, 1130, 1160, 1168, 1184, 1212, 1222, 1241, 1250, 1278, 1286, 1294, 1310, 1335, 1343, 1354, 1371, 1378, 1388, 1402, 1404, 1406, 1437, 1476, 1486, 1489, 1490, 1494, 1502, 1507, 1518, 1526, 2998, 3016, 3016, 3026, 3027, 3037, 3052, 3061, 3062, 3065, 3071, 3074, 3077, 3080, 3094, 3120, 3125, 3815, 3845
Zero-point energy: 768.3 kJ/mol
Entropy at 298.15 K (vibrations below 60 cm^-1 counted as 60): 481.7 J/(mol K)
Rotational constants (GHz): 1.099, 0.540, 0.446

33
CO[C@@]1(B(O)O)CC[C@@H]2CCCC[C@@H]21
H -1.482 1.108 3.711
H -0.173 1.925 0.311
H -1.000 1.069 -1.680
H -0.655 -1.067 2.993
C -0.931 0.007 -1.445
C -0.842 -0.803 0.874
C -1.296 -0.511 2.302
C 0.722 -2.188 -2.537
H -1.220 -0.523 -2.350
H -2.533 -1.137 -0.460
H 0.244 2.563 2.664
B 1.659 0.566 -1.722
C 0.178 1.510 2.384
C -1.218 0.968 2.662
H 2.945 -0.826 -1.468
H -0.694 -1.878 0.770
O 1.397 1.817 -2.186
C 0.531 1.341 0.911
H 1.335 -0.653 0.936
H -2.388 0.518 0.091
C 0.485 -0.128 0.489
H 2.188 2.242 -2.525
H -2.311 -0.889 2.447
H 1.229 -3.149 -2.575
C -1.814 -0.352 -0.229
H 0.905 0.970 2.999
H 1.522 1.753 0.707
H -1.944 1.539 2.077
C 0.517 -0.307 -1.041
H -0.322 -2.336 -2.818
O 2.926 0.072 -1.812
O 0.853 -1.708 -1.216
H 1.186 -1.515 -3.265

Cl[C@@H](O[C@@]12CCCC[C@@H]1CCCCO2)n1cccc1, C15H22ClNO2:

Vibrational wavenumbers, cm⁻¹: 16, 45, 56, 87, 95, 115, 145, 162, 195, 219, 242, 252, 275, 292, 329, 339, 369, 382, 407, 420, 498, 503, 527, 545, 599, 618, 632, 650, 701, 723, 739, 766, 778, 823, 835, 848, 850, 853, 879, 885, 890, 907, 942, 948, 963, 985, 989, 1002, 1034, 1057, 1065, 1085, 1092, 1098, 1103, 1106, 1121, 1124, 1153, 1166, 1174, 1206, 1222, 1250, 1263, 1277, 1288, 1292, 1296, 1301, 1318, 1323, 1334, 1362, 1366, 1374, 1377, 1388, 1393, 1395, 1401, 1411, 1422, 1436, 1463, 1477, 1486, 1492, 1496, 1498, 1507, 1513, 1518, 1528, 1566, 3010, 3017, 3020, 3032, 3039, 3046, 3050, 3052, 3057, 3066, 3069, 3079, 3082, 3089, 3097, 3107, 3114, 3145, 3247, 3257, 3270, 3280
Zero-point energy: 934.0 kJ/mol
Entropy at 298.15 K (vibrations below 60 cm^-1 counted as 60): 550.5 J/(mol K)
Rotational constants (GHz): 0.476, 0.321, 0.222

41
Cl[C@@H](O[C@@]12CCCC[C@@H]1CCCCO2)n1cccc1
C 0.392 1.832 -0.336
H 5.024 1.994 1.176
H -1.231 -2.729 0.978
H -1.470 -3.367 -1.958
C 1.788 -1.095 0.162
C 4.192 1.323 1.298
H -3.368 -1.371 0.810
H -1.527 0.043 1.129
C -0.937 -2.844 -1.163
H -3.551 0.882 -0.258
H 3.919 0.398 -0.716
O 0.459 -0.934 0.482
H 1.987 -0.989 -0.899
H -1.243 -1.079 -2.400
C -0.707 2.840 -0.584
C -2.500 1.013 -0.526
N 2.600 -0.161 0.865
H -3.194 -1.400 -0.931
H -0.061 -3.442 -0.921
H -2.025 2.385 1.047
H -0.420 3.786 -0.118
H 0.432 1.530 0.712
C -1.740 -0.172 0.078
Cl 2.271 -2.786 0.593
C -1.839 -2.721 0.073
C 3.654 0.530 0.319
H 1.365 2.245 -0.596
H -2.815 3.126 -0.329
C -0.506 -1.472 -1.697
H -2.514 -3.575 0.130
H 3.591 1.559 3.445
C -0.377 -0.436 -0.595
O 0.226 0.680 -1.175
H 1.697 -0.269 2.792
C -2.631 -1.425 0.008
H -0.770 3.017 -1.660
H -2.452 0.958 -1.617
C 2.469 0.175 2.190
C -2.058 2.392 -0.046
H 0.432 -1.538 -2.250
C 3.439 1.097 2.486